**Reaction thermochemistry (computed, gas phase, 298.15 K, from a machine-learned potential, ±0.6 kcal/mol)**

| reaction | type | ΔH (kcal/mol) | ΔG (kcal/mol) |
| --- | --- | --- | --- |
| N#CCC(N)C(S)Cl + hydrogen chloride (Cl) -> N#CCC(N)CS + chlorine (ClCl) | reverse of the chlorination of a saturated carbon | 28.5 | 27.7 |
| acetonitrile (CC#N) + CC(N)CS -> N#CCC(N)CS + methane (C) | reverse of the exchange of groups with methane | -1.8 | -0.4 |
| C=NCC(C)(O)C#N -> C=NCC(C)=O + hydrogen cyanide (C#N) | reverse of the addition of hydrogen cyanide to the carbonyl group | 14.1 | 2.2 |
| C=NCC=O + ethane (CC) -> C=NCC(C)=O + methane (C) | reverse of the exchange of groups with methane | -10.4 | -9.6 |
| COC(C)(O)C(C)(C)CCl -> CC(=O)C(C)(C)CCl + methanol (CO) | reverse of the addition of methanol to the carbonyl group | 8.7 | -5.4 |
| CC(O)(C#N)C(C)(C)CCl -> CC(=O)C(C)(C)CCl + hydrogen cyanide (C#N) | reverse of the addition of hydrogen cyanide to the carbonyl group | 10.5 | -1.7 |
| CC1CCCNCCC1 -> C1CNCCC2CC2C1 + hydrogen ([H][H]) | reverse of the opening of the three-membered ring with hydrogen | 30.0 | 22.0 |
| C1CCCCNCCC1 -> C1CNCCC2CC2C1 + hydrogen ([H][H]) | reverse of the opening of the three-membered ring with hydrogen | 27.9 | 19.4 |
| C=C(CN)C(F)(F)F + water (O) -> NCC(CO)C(F)(F)F | reverse of the loss of water | -11.5 | 0.3 |
| NCC(C(O)Cl)C(F)(F)F + hydrogen chloride (Cl) -> NCC(CO)C(F)(F)F + chlorine (ClCl) | reverse of the chlorination of a saturated carbon | 34.0 | 32.7 |
| CN=C(C=CCF)CSC + water (O) -> CSCC(=O)C=CCF + methylamine (CN) | reverse of the imine formation with methylamine | 0.5 | -0.7 |
| CSCC(=O)CC(Br)CF -> CSCC(=O)C=CCF + hydrogen bromide (Br) | reverse of the addition of hydrogen bromide to the C=C bond | 16.1 | 5.0 |
| CC(O)(O)CC(Cl)CF -> CC(=O)CC(Cl)CF + water (O) | reverse of the hydration of the carbonyl group | 5.9 | -6.7 |
| CC(O)CC(Cl)CF -> CC(=O)CC(Cl)CF + hydrogen ([H][H]) | reverse of the hydrogenation of the C=O bond | 14.8 | 5.6 |